# Conformers (calculated, isolated molecules, atoms numbered as in the SMILES, hydrogens last, ±0.4 kJ/mol)

## CC(=O)NCNc1cc2cccc(F)c2cc1C

conformer: shape | ΔE (kJ/mol)
1: C1-C2-N4-C5 -174°; C2-N4-C5-N6 63°; N4-C5-N6-C7 62°; C5-N6-C7-C8 24° | 0.0
2: C1-C2-N4-C5 -174°; C2-N4-C5-N6 64°; N4-C5-N6-C7 62°; C5-N6-C7-C8 23° | 0.0
3: C1-C2-N4-C5 -176°; C2-N4-C5-N6 64°; N4-C5-N6-C7 63°; C5-N6-C7-C8 23° | 0.1
4: C1-C2-N4-C5 -168°; C2-N4-C5-N6 58°; N4-C5-N6-C7 50°; C5-N6-C7-C8 -109° | 9.0
5: C1-C2-N4-C5 -174°; C2-N4-C5-N6 61°; N4-C5-N6-C7 52°; C5-N6-C7-C8 -110° | 9.3

## CC(=O)NCNc1nc[nH]n1

1: C1-C2-N4-C5 -174°; C2-N4-C5-N6 71°; N4-C5-N6-C7 62°; C5-N6-C7-N8 -168° | 0.0
2: C1-C2-N4-C5 -170°; C2-N4-C5-N6 69°; N4-C5-N6-C7 62°; C5-N6-C7-N8 -167° | 0.1
3: C1-C2-N4-C5 175°; C2-N4-C5-N6 -72°; N4-C5-N6-C7 -63°; C5-N6-C7-N8 168° | 0.1
4: C1-C2-N4-C5 174°; C2-N4-C5-N6 -70°; N4-C5-N6-C7 -61°; C5-N6-C7-N8 -19° | 0.7

## CC(=O)NCNc1ncns1

1: C1-C2-N4-C5 -174°; C2-N4-C5-N6 65°; N4-C5-N6-C7 66°; C5-N6-C7-N8 13° | 0.0
2: C1-C2-N4-C5 175°; C2-N4-C5-N6 -67°; N4-C5-N6-C7 -65°; C5-N6-C7-N8 -13° | 0.0
3: C1-C2-N4-C5 -171°; C2-N4-C5-N6 64°; N4-C5-N6-C7 65°; C5-N6-C7-N8 14° | 0.2
4: C1-C2-N4-C5 180°; C2-N4-C5-N6 -117°; N4-C5-N6-C7 67°; C5-N6-C7-N8 -168° | 18.2

## CC(=O)NCOB(O)c1ccncc1C#Cc1nnns1

1: C1-C2-N4-C5 179°; C2-N4-C5-O6 -97°; N4-C5-O6-B7 75°; C5-O6-B7-O8 6°; O6-B7-O8-H28 -12°; hydrogen bond N4-H···N18 2.12 Å; hydrogen bond O8-H···O3 1.78 Å | 0.0
2: C1-C2-N4-C5 177°; C2-N4-C5-O6 94°; N4-C5-O6-B7 -90°; C5-O6-B7-O8 11°; O6-B7-O8-H28 11°; hydrogen bond O8-H···O3 1.76 Å | 25.8
3: C1-C2-N4-C5 170°; C2-N4-C5-O6 -63°; N4-C5-O6-B7 100°; C5-O6-B7-O8 -149°; O6-B7-O8-H28 -177° | 45.3
4: C1-C2-N4-C5 -179°; C2-N4-C5-O6 105°; N4-C5-O6-B7 -36°; C5-O6-B7-O8 -173°; O6-B7-O8-H28 -178° | 57.6

## CC(=O)NCOC(=O)[C@@H]1[C@@H](C=O)[C@@]1(Br)CO

1: C1-C2-N4-C5 174°; C2-N4-C5-O6 -92°; N4-C5-O6-C7 -69°; C5-O6-C7-O8 2°; O6-C7-C9-C10 -174° | 0.0
2: C1-C2-N4-C5 16°; C2-N4-C5-O6 70°; N4-C5-O6-C7 67°; C5-O6-C7-O8 6°; O6-C7-C9-C10 163°; hydrogen bond O16-H···O12 1.85 Å | 0.4
3: C1-C2-N4-C5 -173°; C2-N4-C5-O6 88°; N4-C5-O6-C7 70°; C5-O6-C7-O8 -6°; O6-C7-C9-C10 -2°; hydrogen bond O16-H···O12 2.12 Å | 3.8
4: C1-C2-N4-C5 173°; C2-N4-C5-O6 -83°; N4-C5-O6-C7 -171°; C5-O6-C7-O8 -3°; O6-C7-C9-C10 7°; hydrogen bond O16-H···O12 1.85 Å | 8.6
5: C1-C2-N4-C5 14°; C2-N4-C5-O6 76°; N4-C5-O6-C7 -180°; C5-O6-C7-O8 1°; O6-C7-C9-C10 -175° | 11.0

## CC(=O)NCOC(=O)[C@@H]1[C@H](C=O)[C@@]1(Br)CO

1: C1-C2-N4-C5 170°; C2-N4-C5-O6 -80°; N4-C5-O6-C7 -66°; C5-O6-C7-O8 -5°; O6-C7-C9-C10 1° | 0.0
2: C1-C2-N4-C5 17°; C2-N4-C5-O6 69°; N4-C5-O6-C7 68°; C5-O6-C7-O8 7°; O6-C7-C9-C10 168° | 4.4
3: C1-C2-N4-C5 -170°; C2-N4-C5-O6 83°; N4-C5-O6-C7 67°; C5-O6-C7-O8 4°; O6-C7-C9-C10 173° | 5.7
4: C1-C2-N4-C5 172°; C2-N4-C5-O6 -85°; N4-C5-O6-C7 174°; C5-O6-C7-O8 3°; O6-C7-C9-C10 178° | 9.7
5: C1-C2-N4-C5 174°; C2-N4-C5-O6 -85°; N4-C5-O6-C7 -176°; C5-O6-C7-O8 2°; O6-C7-C9-C10 -164° | 10.7